**Computed effects of one substituent (isolated molecules, 298.15 K, ±0.5 kcal/mol)**

Bond dissociation enthalpy:

substituent: molecule, product, bond dissociation enthalpy (kcal/mol)
dimethylamino: C#Cc1cc(N(C)C)no1, C#Cc1[c]c(N(C)C)no1 + [H], 120.8
cyclopropyl: C#Cc1cc(C2CC2)no1, C#Cc1[c]c(C2CC2)no1 + [H], 121.3
isopropyl: C#Cc1cc(C(C)C)no1, C#Cc1[c]c(C(C)C)no1 + [H], 121.3
ethyl: C#Cc1cc(CC)no1, C#Cc1[c]c(CC)no1 + [H], 121.4
vinyl: C#Cc1cc(C=C)no1, C#Cc1[c]c(C=C)no1 + [H], 121.5
amino: C#Cc1cc(N)no1, C#Cc1[c]c(N)no1 + [H], 121.7
aminomethyl: C#Cc1cc(CN)no1, C#Cc1[c]c(CN)no1 + [H], 121.9
benzyl: C#Cc1cc(Cc2ccccc2)no1, C#Cc1[c]c(Cc2ccccc2)no1 + [H], 121.9
acetoxy: C#Cc1cc(OC(C)=O)no1, C#Cc1[c]c(OC(C)=O)no1 + [H], 122.1
hydroxymethyl: C#Cc1cc(CO)no1, C#Cc1[c]c(CO)no1 + [H], 122.3
mercapto: C#Cc1cc(S)no1, C#Cc1[c]c(S)no1 + [H], 122.4
acetamido: C#Cc1cc(NC(C)=O)no1, C#Cc1[c]c(NC(C)=O)no1 + [H], 122.7
ethynyl: C#Cc1cc(C#C)on1, C#Cc1[c]c(C#C)on1 + [H], 122.7
methoxy: C#Cc1cc(OC)no1, C#Cc1[c]c(OC)no1 + [H], 122.8
hydroxy: C#Cc1cc(O)no1, C#Cc1[c]c(O)no1 + [H], 122.9
formyl: C#Cc1cc(C=O)no1, C#Cc1[c]c(C=O)no1 + [H], 123.5
cyano: C#Cc1cc(C#N)no1, C#Cc1[c]c(C#N)no1 + [H], 123.5
carbamoyl: C#Cc1cc(C(N)=O)no1, C#Cc1[c]c(C(N)=O)no1 + [H], 123.7
methylsulfonyl: C#Cc1cc(S(C)(=O)=O)no1, C#Cc1[c]c(S(C)(=O)=O)no1 + [H], 124.0
nitro: C#Cc1cc([N+](=O)[O-])no1, C#Cc1[c]c([N+](=O)[O-])no1 + [H], 124.3

ethynyl: C#CCNC(=O)C(N)S, C#C[CH2] + [NH]C(=O)C(N)S, 85.3
cyano: N#CCNC(=O)C(N)S, [CH2]C#N + [NH]C(=O)C(N)S, 87.9
formyl: NC(S)C(=O)NCC=O, [NH]C(=O)C(N)S + [CH2]C=O, 92.1
methylthio: CSCNC(=O)C(N)S, [CH2]SC + [NH]C(=O)C(N)S, 92.2
dimethylamino: CN(C)CNC(=O)C(N)S, [CH2]N(C)C + [NH]C(=O)C(N)S, 92.8
carboxy: NC(S)C(=O)NCC(=O)O, [NH]C(=O)C(N)S + [CH2]C(=O)O, 94.5
methoxycarbonyl: COC(=O)CNC(=O)C(N)S, [CH2]C(=O)OC + [NH]C(=O)C(N)S, 94.9
cyclopropyl: NC(S)C(=O)NCC1CC1, [NH]C(=O)C(N)S + [CH2]C1CC1, 96.6
carbamoyl: NC(=O)CNC(=O)C(N)S, [CH2]C(N)=O + [NH]C(=O)C(N)S, 97.1
chloro: NC(S)C(=O)NCCl, [NH]C(=O)C(N)S + [CH2]Cl, 97.4
bromo: NC(S)C(=O)NCBr, [NH]C(=O)C(N)S + [CH2]Br, 98.5
methyl: CCNC(=O)C(N)S, [CH2]C + [NH]C(=O)C(N)S, 98.8
ethyl: CCCNC(=O)C(N)S, [CH2]CC + [NH]C(=O)C(N)S, 99.3
nitro: NC(S)C(=O)NC[N+](=O)[O-], [NH]C(=O)C(N)S + [CH2][N+](=O)[O-], 99.5
hydroxy: NC(S)C(=O)NCO, [NH]C(=O)C(N)S + [CH2]O, 100.7
tert-butyl: CC(C)(C)CNC(=O)C(N)S, [CH2]C(C)(C)C + [NH]C(=O)C(N)S, 100.7
hydroxymethyl: NC(S)C(=O)NCCO, [NH]C(=O)C(N)S + [CH2]CO, 101.1
benzyl: NC(S)C(=O)NCCc1ccccc1, [NH]C(=O)C(N)S + [CH2]Cc1ccccc1, 101.7
methylsulfonyl: CS(=O)(=O)CNC(=O)C(N)S, [CH2]S(C)(=O)=O + [NH]C(=O)C(N)S, 102.3
fluoro: NC(S)C(=O)NCF, [NH]C(=O)C(N)S + [CH2]F, 103.4

Proton affinity:

substituent: molecule, product, proton affinity (kcal/mol)
nitro: CCOC(=O)C(O)[N+](=O)[O-], CC[OH+]C(=O)C(O)[N+](=O)[O-], 169.5
cyano: CCOC(=O)C(O)C#N, CC[OH+]C(=O)C(O)C#N, 170.3
fluoro: CCOC(=O)C(O)F, CC[OH+]C(=O)C(O)F, 174.3
trifluoromethyl: CCOC(=O)C(O)C(F)(F)F, CC[OH+]C(=O)C(O)C(F)(F)F, 175.4
chloro: CCOC(=O)C(O)Cl, CC[OH+]C(=O)C(O)Cl, 175.7
bromo: CCOC(=O)C(O)Br, CC[OH+]C(=O)C(O)Br, 176.2
mercapto: CCOC(=O)C(O)S, CC[OH+]C(=O)C(O)S, 180.7
hydroxy: CCOC(=O)C(O)O, CC[OH+]C(=O)C(O)O, 181.7
H: CCOC(=O)CO, CC[OH+]C(=O)CO, 182.4
ethynyl: C#CC(O)C(=O)OCC, C#CC(O)C(=O)[OH+]CC, 182.6
methoxy: CCOC(=O)C(O)OC, CC[OH+]C(=O)C(O)OC, 183.5
methylthio: CCOC(=O)C(O)SC, CC[OH+]C(=O)C(O)SC, 184.0
methyl: CCOC(=O)C(C)O, CC[OH+]C(=O)C(C)O, 185.8
ethyl: CCOC(=O)C(O)CC, CC[OH+]C(=O)C(O)CC, 186.7
isopropyl: CCOC(=O)C(O)C(C)C, CC[OH+]C(=O)C(O)C(C)C, 187.1
phenyl: CCOC(=O)C(O)c1ccccc1, CC[OH+]C(=O)C(O)c1ccccc1, 187.6
cyclopropyl: CCOC(=O)C(O)C1CC1, CC[OH+]C(=O)C(O)C1CC1, 187.8
hydroxymethyl: CCOC(=O)C(O)CO, CC[OH+]C(=O)C(O)CO, 188.0
benzyl: CCOC(=O)C(O)Cc1ccccc1, CC[OH+]C(=O)C(O)Cc1ccccc1, 188.8
tert-butyl: CCOC(=O)C(O)C(C)(C)C, CC[OH+]C(=O)C(O)C(C)(C)C, 189.9